# Calculated electron affinities of radicals (gas phase, 298.15 K, machine-learned potential, ±3 kJ/mol)

radical: anion | electron affinity (kJ/mol)
CN(C)c1cc2ccc(C([NH])=O)cc2o1: CN(C)c1cc2ccc(C([NH-])=O)cc2o1 | 282.0